**Bond lengths and angles, calculated (isolated molecules, atoms numbered as in the SMILES, hydrogens last)**

O=C(O)C/C=C\C=N\c1ccncc1

{"bond": "O1=C2", "length_angstrom": 1.200}
{"bond": "C2-O3", "length_angstrom": 1.335}
{"bond": "C2-C4", "length_angstrom": 1.529}
{"bond": "C4-C5", "length_angstrom": 1.498}
{"bond": "C5=C6", "length_angstrom": 1.344}
{"bond": "C6-C7", "length_angstrom": 1.456}
{"bond": "C7=N8", "length_angstrom": 1.283}
{"bond": "N8-C9", "length_angstrom": 1.410}
{"bond": "C9:C10", "length_angstrom": 1.391}
{"bond": "C10:C11", "length_angstrom": 1.388}
{"bond": "C11:N12", "length_angstrom": 1.337}
{"bond": "N12:C13", "length_angstrom": 1.334}
{"bond": "C13:C14", "length_angstrom": 1.390}
{"bond": "C14:C9", "length_angstrom": 1.392}

{"angle": "O1-C2-O3", "value_degrees": 122.3}
{"angle": "O1-C2-C4", "value_degrees": 122.9}
{"angle": "O3-C2-C4", "value_degrees": 114.7}
{"angle": "C2-C4-C5", "value_degrees": 110.9}
{"angle": "C4-C5-C6", "value_degrees": 127.3}
{"angle": "C5-C6-C7", "value_degrees": 126.3}
{"angle": "C6-C7-N8", "value_degrees": 123.0}
{"angle": "C7-N8-C9", "value_degrees": 118.8}
{"angle": "N8-C9-C10", "value_degrees": 118.5}
{"angle": "N8-C9-C14", "value_degrees": 123.1}
{"angle": "C10-C9-C14", "value_degrees": 118.4}
{"angle": "C9-C10-C11", "value_degrees": 118.4}
{"angle": "C10-C11-N12", "value_degrees": 124.0}
{"angle": "C11-N12-C13", "value_degrees": 116.8}

C[C@H]([C@H]1COCS1)[C@]12SCO[C@@H]1CC[C@@H]1CCNCC[C@@H]12

{"bond": "C1-C2", "length_angstrom": 1.530}
{"bond": "C2-C3", "length_angstrom": 1.540}
{"bond": "C3-C4", "length_angstrom": 1.529}
{"bond": "C4-O5", "length_angstrom": 1.418}
{"bond": "O5-C6", "length_angstrom": 1.398}
{"bond": "C6-S7", "length_angstrom": 1.833}
{"bond": "C2-C8", "length_angstrom": 1.561}
{"bond": "C8-S9", "length_angstrom": 1.831}
{"bond": "S9-C10", "length_angstrom": 1.853}
{"bond": "C10-O11", "length_angstrom": 1.406}
{"bond": "O11-C12", "length_angstrom": 1.411}
{"bond": "C12-C13", "length_angstrom": 1.508}
{"bond": "C13-C14", "length_angstrom": 1.537}
{"bond": "C14-C15", "length_angstrom": 1.549}
{"bond": "C15-C16", "length_angstrom": 1.536}
{"bond": "C16-C17", "length_angstrom": 1.521}
{"bond": "C17-N18", "length_angstrom": 1.455}
{"bond": "N18-C19", "length_angstrom": 1.459}
{"bond": "C19-C20", "length_angstrom": 1.522}
{"bond": "C20-C21", "length_angstrom": 1.549}
{"bond": "S7-C3", "length_angstrom": 1.836}
{"bond": "C12-C8", "length_angstrom": 1.542}
{"bond": "C21-C15", "length_angstrom": 1.555}
{"bond": "C21-C8", "length_angstrom": 1.554}

{"angle": "C1-C2-C3", "value_degrees": 111.3}
{"angle": "C1-C2-C8", "value_degrees": 114.6}
{"angle": "C3-C2-C8", "value_degrees": 113.9}
{"angle": "C2-C3-C4", "value_degrees": 116.9}
{"angle": "C2-C3-S7", "value_degrees": 111.3}
{"angle": "C4-C3-S7", "value_degrees": 103.4}
{"angle": "C3-C4-O5", "value_degrees": 107.6}
{"angle": "C4-O5-C6", "value_degrees": 107.2}
{"angle": "O5-C6-S7", "value_degrees": 106.9}
{"angle": "C6-S7-C3", "value_degrees": 91.0}
{"angle": "C2-C8-S9", "value_degrees": 111.6}
{"angle": "C2-C8-C12", "value_degrees": 111.9}
{"angle": "C2-C8-C21", "value_degrees": 117.1}
{"angle": "S9-C8-C12", "value_degrees": 99.8}

C[C@H]([C@H]1COCS1)[C@@]12SCO[C@H]1CC[C@H]1CCNCC[C@H]12

{"bond": "C1-C2", "length_angstrom": 1.530}
{"bond": "C2-C3", "length_angstrom": 1.543}
{"bond": "C3-C4", "length_angstrom": 1.535}
{"bond": "C4-O5", "length_angstrom": 1.418}
{"bond": "O5-C6", "length_angstrom": 1.396}
{"bond": "C6-S7", "length_angstrom": 1.834}
{"bond": "C2-C8", "length_angstrom": 1.566}
{"bond": "C8-S9", "length_angstrom": 1.842}
{"bond": "S9-C10", "length_angstrom": 1.847}
{"bond": "C10-O11", "length_angstrom": 1.403}
{"bond": "O11-C12", "length_angstrom": 1.417}
{"bond": "C12-C13", "length_angstrom": 1.519}
{"bond": "C13-C14", "length_angstrom": 1.531}
{"bond": "C14-C15", "length_angstrom": 1.539}
{"bond": "C15-C16", "length_angstrom": 1.529}
{"bond": "C16-C17", "length_angstrom": 1.539}
{"bond": "C17-N18", "length_angstrom": 1.455}
{"bond": "N18-C19", "length_angstrom": 1.454}
{"bond": "C19-C20", "length_angstrom": 1.528}
{"bond": "C20-C21", "length_angstrom": 1.527}
{"bond": "S7-C3", "length_angstrom": 1.829}
{"bond": "C12-C8", "length_angstrom": 1.545}
{"bond": "C21-C15", "length_angstrom": 1.583}
{"bond": "C21-C8", "length_angstrom": 1.550}

{"angle": "C1-C2-C3", "value_degrees": 109.9}
{"angle": "C1-C2-C8", "value_degrees": 114.3}
{"angle": "C3-C2-C8", "value_degrees": 114.1}
{"angle": "C2-C3-C4", "value_degrees": 116.1}
{"angle": "C2-C3-S7", "value_degrees": 111.1}
{"angle": "C4-C3-S7", "value_degrees": 103.7}
{"angle": "C3-C4-O5", "value_degrees": 109.0}
{"angle": "C4-O5-C6", "value_degrees": 107.6}
{"angle": "O5-C6-S7", "value_degrees": 106.6}
{"angle": "C6-S7-C3", "value_degrees": 91.5}
{"angle": "C2-C8-S9", "value_degrees": 111.1}
{"angle": "C2-C8-C12", "value_degrees": 118.1}
{"angle": "C2-C8-C21", "value_degrees": 112.9}
{"angle": "S9-C8-C12", "value_degrees": 99.1}